Reaction enthalpies from bond strengths, computed (gas phase, 298.15 K, bond dissociation enthalpies in kJ/mol, ±2 kJ/mol)

CN(CBr)C(=O)CCC(=O)O + Br → BrBr + CN(C)C(=O)CCC(=O)O
Broken: Br-C in CN(CBr)C(=O)CCC(=O)O 271.6, Br-H in Br 364.7
Formed: Br-Br in BrBr 192.5, C-H in CN(C)C(=O)CCC(=O)O 384.8
ΔH = 636.3 - 577.3 = 59.0 kJ/mol

C#CCC[SiH3] + C → C#CCC[SiH2]C + [H][H]
Broken: Si-H in C#CCC[SiH3] 387.4, C-H in C 438.0
Formed: Si-C in C#CCC[SiH2]C 378.6, H-H in [H][H] 435.4
ΔH = 825.4 - 814.0 = 11.4 kJ/mol

COC(=O)c1nc(OC)c[nH]1 + N → CON + COC(=O)c1ncc[nH]1
Broken: O-C in COC(=O)c1nc(OC)c[nH]1 449.4, N-H in N 448.6
Formed: O-N in CON 231.3, C-H in COC(=O)c1ncc[nH]1 491.9
ΔH = 898.0 - 723.2 = 174.8 kJ/mol